## Bond lengths and angles, computed (isolated molecules, atoms numbered as in the SMILES, hydrogens last)

### N[C@@H](C=O)C(=O)NCOC(F)(F)F

bond: length (Å)
- N1-C2: 1.445
- C2-C3: 1.522
- C3=O4: 1.205
- C2-C5: 1.530
- C5=O6: 1.215
- C5-N7: 1.356
- N7-C8: 1.418
- C8-O9: 1.442
- O9-C10: 1.337
- C10-F11: 1.317
- C10-F12: 1.343
- C10-F13: 1.339

angle: value (degrees)
- N1-C2-C3: 111.1
- N1-C2-C5: 114.2
- C3-C2-C5: 106.5
- C2-C3-O4: 122.0
- C2-C5-O6: 120.7
- C2-C5-N7: 114.3
- O6-C5-N7: 125.0
- C5-N7-C8: 121.1
- N7-C8-O9: 112.3
- C8-O9-C10: 114.8
- O9-C10-F11: 108.8
- O9-C10-F12: 112.5
- O9-C10-F13: 112.4
- F11-C10-F12: 108.5

### N[C@@H](C=O)C(=O)NCc1ccccc1

bond: length (Å)
- N1-C2: 1.446
- C2-C3: 1.518
- C3=O4: 1.206
- C2-C5: 1.534
- C5=O6: 1.222
- C5-N7: 1.341
- N7-C8: 1.452
- C8-C9: 1.507
- C9:C10: 1.392
- C10:C11: 1.392
- C11:C12: 1.390
- C12:C13: 1.392
- C13:C14: 1.389
- C14:C9: 1.396

angle: value (degrees)
- N1-C2-C3: 111.0
- N1-C2-C5: 114.3
- C3-C2-C5: 106.5
- C2-C3-O4: 122.3
- C2-C5-O6: 120.0
- C2-C5-N7: 114.4
- O6-C5-N7: 125.6
- C5-N7-C8: 122.1
- N7-C8-C9: 112.3
- C8-C9-C10: 120.7
- C8-C9-C14: 120.0
- C10-C9-C14: 119.2
- C9-C10-C11: 120.6
- C10-C11-C12: 119.9

### N[C@@H](C=O)C(=O)NCc1cccs1

bond: length (Å)
- N1-C2: 1.446
- C2-C3: 1.520
- C3=O4: 1.206
- C2-C5: 1.532
- C5=O6: 1.222
- C5-N7: 1.343
- N7-C8: 1.451
- C8-C9: 1.499
- C9:C10: 1.368
- C10:C11: 1.422
- C11:C12: 1.366
- C12:S13: 1.711
- S13:C9: 1.719

angle: value (degrees)
- N1-C2-C3: 110.9
- N1-C2-C5: 114.3
- C3-C2-C5: 106.4
- C2-C3-O4: 122.2
- C2-C5-O6: 120.2
- C2-C5-N7: 114.7
- O6-C5-N7: 125.1
- C5-N7-C8: 120.8
- N7-C8-C9: 112.8
- C8-C9-C10: 127.5
- C8-C9-S13: 121.4
- C10-C9-S13: 111.0
- C9-C10-C11: 112.7
- C10-C11-C12: 112.5

### N[C@@H](CC(=O)O)C(=O)NCC(F)(F)F

bond: length (Å)
- N1-C2: 1.457
- C2-C3: 1.525
- C3-C4: 1.502
- C4=O5: 1.207
- C4-O6: 1.342
- C2-C7: 1.530
- C7=O8: 1.218
- C7-N9: 1.352
- N9-C10: 1.432
- C10-C11: 1.511
- C11-F12: 1.341
- C11-F13: 1.336
- C11-F14: 1.332

angle: value (degrees)
- N1-C2-C3: 116.2
- N1-C2-C7: 111.2
- C3-C2-C7: 109.2
- C2-C3-C4: 112.1
- C3-C4-O5: 125.4
- C3-C4-O6: 112.0
- O5-C4-O6: 122.6
- C2-C7-O8: 121.4
- C2-C7-N9: 114.3
- O8-C7-N9: 124.2
- C7-N9-C10: 121.5
- N9-C10-C11: 111.4
- C10-C11-F12: 111.3
- C10-C11-F13: 110.5

### N[C@@H](CCO)C(=O)NCCc1ccccc1

bond: length (Å)
- N1-C2: 1.461
- C2-C3: 1.529
- C3-C4: 1.520
- C4-O5: 1.419
- C2-C6: 1.533
- C6=O7: 1.229
- C6-N8: 1.342
- N8-C9: 1.447
- C9-C10: 1.532
- C10-C11: 1.504
- C11:C12: 1.395
- C12:C13: 1.392
- C13:C14: 1.390
- C14:C15: 1.391
- C15:C16: 1.390
- C16:C11: 1.396

angle: value (degrees)
- N1-C2-C3: 116.3
- N1-C2-C6: 109.6
- C3-C2-C6: 110.9
- C2-C3-C4: 114.2
- C3-C4-O5: 113.0
- C2-C6-O7: 122.0
- C2-C6-N8: 114.6
- O7-C6-N8: 123.4
- C6-N8-C9: 121.6
- N8-C9-C10: 112.2
- C9-C10-C11: 112.0
- C10-C11-C12: 120.7
- C10-C11-C16: 120.5
- C12-C11-C16: 118.7

### N[C@@H](CCO)C(=O)NCOc1ccccc1

bond: length (Å)
- N1-C2: 1.463
- C2-C3: 1.532
- C3-C4: 1.513
- C4-O5: 1.431
- C2-C6: 1.530
- C6=O7: 1.223
- C6-N8: 1.351
- N8-C9: 1.432
- C9-O10: 1.412
- O10-C11: 1.370
- C11:C12: 1.391
- C12:C13: 1.395
- C13:C14: 1.387
- C14:C15: 1.393
- C15:C16: 1.386
- C16:C11: 1.394

angle: value (degrees)
- N1-C2-C3: 115.7
- N1-C2-C6: 111.6
- C3-C2-C6: 110.0
- C2-C3-C4: 114.7
- C3-C4-O5: 108.9
- C2-C6-O7: 121.2
- C2-C6-N8: 114.5
- O7-C6-N8: 124.2
- C6-N8-C9: 123.8
- N8-C9-O10: 112.3
- C9-O10-C11: 118.5
- O10-C11-C12: 124.6
- O10-C11-C16: 115.0
- C12-C11-C16: 120.4